Geometry and vibrations, calculated (gas phase, Å, at the energy minimum)

C=C[C@H](CC#N)C[C@@H](C=C)CO, C10H15NO

Frequencies (harmonic, cm-1): 24, 60, 69, 73, 86, 126, 146, 164, 230, 276, 289, 305, 325, 358, 372, 393, 450, 490, 518, 580, 687, 701, 816, 857, 878, 942, 948, 950, 951, 985, 1021, 1028, 1035, 1057, 1087, 1109, 1122, 1145, 1178, 1215, 1242, 1265, 1293, 1307, 1318, 1325, 1337, 1360, 1373, 1380, 1399, 1440, 1466, 1466, 1478, 1493, 1516, 1688, 1696, 2296, 2991, 3017, 3048, 3053, 3060, 3072, 3105, 3110, 3129, 3130, 3144, 3146, 3236, 3239, 3800
Zero-point energy: 607 kJ/mol
Entropy at 298.15 K (vibrations below 60 cm^-1 counted as 60): 493.2 J/(mol K)
Rotational constants (GHz): 1.112, 0.534, 0.453

27
C10H15NO
C 0.640 -1.667 -0.855
H 2.955 -0.317 0.206
C -1.090 -0.091 3.300
H 2.020 -1.790 -2.203
C 3.040 0.652 -1.647
C -1.859 1.023 -0.234
C -1.192 0.201 0.827
H -2.744 0.652 2.276
C 0.912 -0.182 -0.614
H 0.449 0.374 -1.433
H 1.085 -2.253 -0.041
H -1.595 2.077 -0.253
H -0.431 -1.863 -0.862
H -1.515 -0.837 0.723
H 0.632 1.326 0.887
C 2.392 0.058 -0.645
H 2.505 1.035 -2.507
H 0.781 -0.299 1.532
C -1.658 0.698 2.207
H -3.000 -0.500 -1.138
C 0.333 0.286 0.723
O 1.115 -2.102 -2.113
H -1.364 1.740 2.346
C -2.724 0.546 -1.127
H -3.174 1.187 -1.871
H 4.112 0.782 -1.627
N -0.624 -0.735 4.140

C=C[C@H](CC(C)=O)C[C@@H](C=C)CO, C11H18O2

Frequencies (harmonic, cm-1): 18, 32, 46, 67, 73, 81, 121, 147, 164, 181, 212, 277, 287, 299, 320, 363, 376, 393, 461, 494, 524, 541, 598, 692, 717, 796, 833, 861, 880, 942, 947, 948, 975, 989, 1010, 1021, 1026, 1047, 1056, 1100, 1108, 1122, 1147, 1156, 1198, 1224, 1254, 1261, 1281, 1312, 1316, 1326, 1334, 1361, 1371, 1380, 1393, 1395, 1430, 1463, 1466, 1470, 1480, 1484, 1489, 1518, 1690, 1691, 1773, 2995, 3012, 3035, 3038, 3044, 3055, 3068, 3093, 3095, 3107, 3121, 3125, 3143, 3145, 3162, 3236, 3236, 3802
Zero-point energy: 708 kJ/mol
Entropy at 298.15 K (vibrations below 60 cm^-1 counted as 60): 529.8 J/(mol K)
Rotational constants (GHz): 1.228, 0.399, 0.360

31
C11H18O2
H 2.045 -2.351 -2.906
C -1.237 2.810 -0.770
H 1.020 1.826 0.115
C -0.280 -2.172 0.756
C 0.261 1.665 0.885
C -1.344 -2.969 0.667
C 0.229 0.194 1.300
H -0.397 3.056 -1.407
H 0.061 4.163 1.243
H 1.735 -1.056 -0.710
H 1.238 -3.427 -1.777
H -2.249 -2.636 0.175
C -0.212 -0.779 0.204
C 0.654 2.528 2.083
C 0.732 -0.740 -1.005
H 0.620 -2.536 1.246
C -1.065 2.119 0.357
H -0.453 0.082 2.148
C 1.070 -2.737 -2.606
O 0.839 3.886 1.736
C 0.198 -1.610 -2.128
H 1.221 -0.096 1.660
H -1.335 -3.969 1.076
H -1.205 -0.499 -0.154
O -0.897 -1.397 -2.601
H -2.217 3.131 -1.092
H 0.795 0.277 -1.394
H 0.599 -3.257 -3.434
H 1.606 2.186 2.488
H -1.930 1.881 0.972
H -0.102 2.424 2.870

C=C[C@@H](CO)C[C@@H](C=C)CCO, C10H18O2

Frequencies (harmonic, cm-1): 32, 52, 74, 80, 102, 119, 145, 175, 220, 250, 268, 296, 311, 332, 344, 370, 404, 478, 531, 546, 579, 688, 726, 804, 820, 890, 909, 936, 938, 957, 962, 994, 1015, 1024, 1037, 1044, 1074, 1092, 1112, 1115, 1142, 1182, 1187, 1221, 1256, 1263, 1276, 1320, 1329, 1333, 1342, 1373, 1377, 1388, 1396, 1415, 1425, 1429, 1459, 1465, 1484, 1498, 1517, 1526, 1685, 1691, 3004, 3011, 3017, 3028, 3030, 3052, 3076, 3093, 3099, 3116, 3120, 3131, 3140, 3147, 3231, 3234, 3796, 3836
Zero-point energy: 700 kJ/mol
Entropy at 298.15 K (vibrations below 60 cm^-1 counted as 60): 498.0 J/(mol K)
Rotational constants (GHz): 0.998, 0.633, 0.515

30
C10H18O2
C -0.125 -1.814 -2.250
H -2.694 3.068 -0.430
H 1.389 0.934 -0.807
C 2.214 1.018 1.706
C 0.744 0.290 -0.200
H 2.490 -0.840 2.164
H -0.670 2.341 -1.555
H 0.283 1.777 1.277
C -1.221 1.644 -0.928
C -0.652 0.260 -0.829
H 0.926 -1.865 -1.973
C 0.089 -0.098 2.234
H 2.717 1.715 1.037
H 0.002 0.216 -2.891
H -1.727 -2.681 -1.563
C -0.628 -0.380 -2.222
O -0.799 -2.655 -1.322
H 2.212 1.454 2.710
H -2.896 1.391 0.322
H -0.680 -1.947 2.865
O 2.983 -0.170 1.679
H -1.639 -0.346 -2.637
H -0.102 -1.893 1.115
H -1.310 -0.333 -0.193
H -0.213 -2.213 -3.264
C -0.236 -1.380 2.058
H 1.192 -0.702 -0.231
H -0.092 0.352 3.206
C -2.329 2.058 -0.315
C 0.773 0.799 1.237

C=C[C@H](CF)C[C@@H](C=C)CO, C9H15FO

Frequencies (harmonic, cm-1): 38, 64, 78, 85, 100, 142, 179, 214, 242, 270, 311, 326, 372, 411, 459, 510, 528, 574, 681, 723, 803, 867, 927, 943, 945, 948, 982, 1013, 1026, 1034, 1035, 1057, 1086, 1110, 1142, 1155, 1180, 1221, 1235, 1276, 1306, 1310, 1326, 1332, 1340, 1369, 1384, 1420, 1423, 1425, 1458, 1464, 1494, 1517, 1525, 1688, 1692, 3007, 3020, 3024, 3043, 3058, 3106, 3108, 3110, 3127, 3132, 3143, 3156, 3235, 3242, 3800
Zero-point energy: 593 kJ/mol
Entropy at 298.15 K (vibrations below 60 cm^-1 counted as 60): 469.0 J/(mol K)
Rotational constants (GHz): 1.238, 0.707, 0.596

26
C9H15FO
H -0.045 -0.604 3.300
H -1.093 -0.718 1.085
H -1.360 -1.718 -1.502
H 1.580 0.209 -0.060
C -0.163 -0.144 1.156
H -1.224 1.639 0.532
C 0.647 -0.351 -0.119
C 1.845 -0.931 2.488
H 0.952 -1.307 -2.703
C 0.557 -0.596 2.396
C 0.774 -0.233 -2.614
F 2.012 0.385 -2.507
O 0.521 2.201 1.358
H -0.252 1.153 -1.378
C -0.583 1.316 1.350
H 1.155 1.867 1.999
C -0.080 0.074 -1.397
H -2.633 1.051 -1.813
H -1.160 1.404 2.276
H 2.497 -0.946 1.626
H 2.275 -1.218 3.437
H 0.912 -1.410 -0.200
C -2.563 -0.028 -1.758
H 0.300 0.132 -3.524
C -1.393 -0.633 -1.555
H -3.477 -0.592 -1.872

C=C[C@@H](CO)C[C@@H](C=C)N(C)C, C10H19NO

Frequencies (harmonic, cm-1): 48, 62, 74, 84, 120, 147, 183, 210, 236, 246, 263, 293, 296, 340, 388, 419, 437, 448, 478, 505, 595, 668, 739, 791, 834, 865, 907, 936, 937, 942, 960, 1015, 1021, 1044, 1045, 1065, 1089, 1118, 1121, 1126, 1141, 1176, 1201, 1220, 1252, 1274, 1289, 1304, 1312, 1323, 1337, 1348, 1367, 1391, 1411, 1442, 1462, 1463, 1474, 1483, 1498, 1499, 1510, 1517, 1522, 1527, 1691, 1693, 2922, 2960, 2961, 2965, 3038, 3049, 3079, 3086, 3096, 3100, 3125, 3140, 3144, 3146, 3149, 3159, 3234, 3234, 3451
Zero-point energy: 731 kJ/mol
Entropy at 298.15 K (vibrations below 60 cm^-1 counted as 60): 489.1 J/(mol K)
Rotational constants (GHz): 1.224, 0.629, 0.525

31
C10H19NO
H 2.057 -1.531 0.103
H -1.469 -3.025 2.501
H -1.620 -1.079 -0.481
C 0.027 -1.411 0.830
H 0.001 3.087 -1.771
H 0.676 0.951 -2.944
C -0.570 -0.783 -0.441
C -1.175 1.371 0.645
C -2.421 1.836 0.702
C -0.576 0.749 -0.584
H 1.559 -0.259 -1.988
C 1.535 -1.199 1.012
H -1.161 -4.607 1.597
H -0.099 -1.239 -1.316
H 0.301 3.204 -0.029
H 1.646 0.684 0.604
H 0.206 -3.437 -0.028
N 0.755 1.325 -0.851
O 1.897 0.116 1.360
H 1.664 3.178 -1.152
H -3.064 1.827 -0.169
H -1.234 0.981 -1.439
H 1.874 -1.838 1.827
H -2.833 2.232 1.619
C -0.999 -3.541 1.675
H 2.276 1.320 -2.271
C 0.672 2.778 -0.956
C -0.250 -2.885 0.790
C 1.340 0.801 -2.080
H -0.543 1.387 1.526
H -0.471 -0.992 1.708

C=C[C@@H](CO)C[C@H](C=C)N(C)C, C10H19NO

Frequencies (harmonic, cm-1): 58, 68, 77, 101, 116, 151, 175, 199, 246, 262, 275, 289, 303, 312, 343, 398, 429, 457, 511, 548, 627, 684, 714, 755, 803, 814, 923, 932, 946, 947, 958, 1023, 1026, 1029, 1047, 1066, 1068, 1089, 1108, 1122, 1142, 1172, 1194, 1203, 1242, 1275, 1284, 1300, 1319, 1326, 1344, 1366, 1388, 1401, 1408, 1443, 1459, 1464, 1465, 1483, 1488, 1493, 1505, 1512, 1514, 1527, 1687, 1690, 2977, 2985, 2987, 3005, 3034, 3040, 3079, 3084, 3087, 3088, 3122, 3129, 3130, 3137, 3148, 3152, 3232, 3242, 3567
Zero-point energy: 732 kJ/mol
Entropy at 298.15 K (vibrations below 60 cm^-1 counted as 60): 487.4 J/(mol K)
Rotational constants (GHz): 1.421, 0.587, 0.492

31
C10H19NO
H 0.044 0.431 2.440
H 3.492 -1.905 -0.450
H 1.270 0.566 0.727
O 1.085 -2.135 0.268
H 3.245 0.907 -1.636
H -2.655 -1.699 1.354
C 3.789 -0.946 -0.852
H -1.147 0.327 -1.051
H 1.547 -2.332 -1.696
C 2.894 -0.055 -1.275
H -0.884 2.545 1.047
H -2.832 1.982 -1.247
H 0.342 -1.710 0.731
C -0.727 0.650 -0.095
H 4.846 -0.722 -0.885
C -0.947 0.015 2.269
H -1.697 0.760 2.561
H -1.064 -0.856 2.913
H -3.198 -0.104 0.799
N -1.089 -0.408 0.879
C 1.400 -0.232 -1.267
C -1.334 1.988 0.232
H 1.066 1.758 -0.538
C 0.796 0.742 -0.241
H -2.533 -1.279 -0.358
H 1.027 0.069 -2.254
C 0.949 -1.678 -1.061
C -2.445 -0.890 0.656
H -2.776 3.477 -0.163
C -2.370 2.510 -0.423
H -0.092 -1.775 -1.386